Bonds broken and formed (calculated, isolated molecules, 298.15 K, bond dissociation enthalpies in kJ/mol, from a machine-learned potential, ±3 kJ/mol)

CC(C)(C)c1cccc(Cc2cccs2)c1 + ClCl (chlorine) → CC(C)(CCl)c1cccc(Cc2cccs2)c1 + Cl (hydrogen chloride): ΔH -120 kJ/mol
  broken: C-H in CC(C)(C)c1cccc(Cc2cccs2)c1 428, Cl-Cl in ClCl (chlorine) 242
  formed: C-Cl in CC(C)(CCl)c1cccc(Cc2cccs2)c1 359, H-Cl in Cl (hydrogen chloride) 431